# Computed geometry and vibrations of C=C(/C=C/CCl)C(=O)OC, C7H9ClO2 (gas phase, Å, at the energy minimum)

Frequencies (harmonic, cm-1): 27, 45, 80, 131, 143, 170, 178, 250, 303, 336, 372, 407, 493, 589, 621, 684, 738, 825, 843, 872, 919, 959, 998, 1006, 1032, 1107, 1178, 1187, 1211, 1234, 1278, 1321, 1346, 1393, 1441, 1483, 1493, 1497, 1509, 1639, 1701, 1780, 3066, 3089, 3136, 3149, 3152, 3162, 3180, 3224, 3269
Zero-point energy: 4.045 eV
Entropy at 298.15 K (vibrations below 60 cm^-1 counted as 60): 440.8 J/(mol K)
Rotational constants (GHz): 2.381, 0.452, 0.404

19
C=C(/C=C/CCl)C(=O)OC C7H9ClO2
C -0.900 -1.374 1.552
C -0.309 -0.522 0.699
C 0.063 0.820 1.145
C 0.601 1.812 0.424
C 0.909 3.130 1.037
Cl -0.094 4.422 0.289
C -0.011 -0.965 -0.696
O 0.750 -0.409 -1.450
O -0.679 -2.080 -1.030
C -0.387 -2.568 -2.343
H -1.095 -1.073 2.572
H -1.190 -2.366 1.247
H -0.155 1.009 2.191
H 0.831 1.681 -0.622
H 0.695 3.144 2.101
H 1.940 3.426 0.865
H -0.996 -3.456 -2.463
H -0.644 -1.821 -3.089
H 0.669 -2.810 -2.429